## Enthalpies of isomers, computed (gas phase, 298.15 K)

### C7H12BrNO5S (±1 kJ/mol)

isomer: ΔH relative to the lowest isomer listed (kJ/mol)
COC(=O)[C@@H]1O[C@@H](N(O)[C@@H](S)CO)[C@@H]1Br: 0
COC(=O)[C@@H]1O[C@@H](N(O)[C@H](S)CO)[C@@H]1Br: 6
COC(=O)[C@@H]1O[C@@H](N(O)[C@H](S)CO)[C@H]1Br: 14
COC(=O)[C@@H]1O[C@@H](N(O)[C@@H](S)CO)[C@H]1Br: 17

### C4H3F4NO3 (±0.9 kJ/mol)

O=[N+]([O-])[C@@H]1C[C@]1(F)OC(F)(F)F: 0
O=[N+]([O-])[C@@H]1C[C@@]1(F)OC(F)(F)F: 2

### C8H13F3N2O2 (±1 kJ/mol)

CN[C@@H]1CC[C@@H](C(N)=O)[C@@H]1OC(F)(F)F: 0
CN[C@@H]1CC[C@H](C(N)=O)[C@H]1OC(F)(F)F: 1
CN[C@@H]1CC[C@@H](C(N)=O)[C@H]1OC(F)(F)F: 4
CN[C@@H]1CC[C@H](C(N)=O)[C@@H]1OC(F)(F)F: 5

### C8H5F3N2O2 (±3 kJ/mol)

C#Cc1nc(O)nc(OC(F)(F)F)c1C: 0
C#Cc1c(OC)nn(C(F)(F)F)c1C=O: 189